## Calculated bonds broken and formed (isolated molecules, 298.15 K, bond dissociation enthalpies in kJ/mol, ±2 kJ/mol)

NCC1CCC(N)CC1 + water (O) -> hydroxylamine (NO) + aminomethylcyclohexane (NCC1CCCCC1): ΔH 179.2 kJ/mol
  broken: N-C in NCC1CCC(N)CC1 363.2, O-H in water (O) 496.4
  formed: N-O in hydroxylamine (NO) 265.9, C-H in aminomethylcyclohexane (NCC1CCCCC1) 414.5

C=C(C)C(C)=O + hydrogen peroxide (OO) -> C=C(C)C(=O)CO + water (O): ΔH -260.4 kJ/mol
  broken: C-H in C=C(C)C(C)=O 405.2, O-O in hydrogen peroxide (OO) 209.5
  formed: C-O in C=C(C)C(=O)CO 378.7, H-O in water (O) 496.4

CCC(C)c1cccs1 + hydrogen peroxide (OO) -> CCC(CO)c1cccs1 + water (O): ΔH -261.8 kJ/mol
  broken: C-H in CCC(C)c1cccs1 426.2, O-O in hydrogen peroxide (OO) 209.5
  formed: C-O in CCC(CO)c1cccs1 401.1, H-O in water (O) 496.4